Torsional energies, computed (isolated molecules, the rest relaxed at each angle, atoms numbered as in the SMILES, hydrogens last, from a machine-learned potential, ±0.4 kJ/mol)

CO[C@@H]1N[C@@H]1[N+](=O)[O-]:

| C1-O2-C3-N4 angle (degrees) | energy (kJ/mol) |
| --- | --- |
| 0 | 21.2 |
| 15 | 24.8 |
| 30 | 25.5 |
| 45 | 25.2 |
| 60 | 25.9 |
| 75 | 27.0 |
| 90 | 26.2 |
| 105 | 21.9 |
| 120 | 15.0 |
| 135 | 6.6 |
| 150 | 1.1 |
| 165 | 0.0 |
| 180 | 1.9 |
| 195 | 5.0 |
| 210 | 7.6 |
| 225 | 8.3 |
| 240 | 6.6 |
| 255 | 3.8 |
| 270 | 1.7 |
| 285 | 1.7 |
| 300 | 4.2 |
| 315 | 7.5 |
| 330 | 10.8 |
| 345 | 15.6 |

S=Cc1ccco1:

| S1-C2-C3-C4 angle (degrees) | energy (kJ/mol) |
| --- | --- |
| 0 | 0.0 |
| 15 | 1.7 |
| 30 | 6.6 |
| 45 | 14.7 |
| 60 | 25.2 |
| 75 | 36.8 |
| 90 | 46.5 |
| 105 | 41.2 |
| 120 | 28.6 |
| 135 | 17.3 |
| 150 | 9.0 |
| 165 | 3.8 |
| 180 | 2.1 |
| 195 | 3.8 |
| 210 | 9.0 |
| 225 | 17.3 |
| 240 | 28.6 |
| 255 | 41.2 |
| 270 | 46.5 |
| 285 | 36.8 |
| 300 | 25.2 |
| 315 | 14.7 |
| 330 | 6.6 |
| 345 | 1.7 |

CC(=O)C1=CC(=O)C=CC1=O:

| C1-C2-C4-C5 angle (degrees) | energy (kJ/mol) |
| --- | --- |
| 0 | 19.1 |
| 15 | 16.2 |
| 30 | 13.5 |
| 45 | 11.9 |
| 60 | 11.1 |
| 75 | 10.8 |
| 90 | 9.2 |
| 105 | 6.4 |
| 120 | 3.4 |
| 135 | 1.1 |
| 150 | 0.0 |
| 165 | 0.3 |
| 180 | 0.7 |
| 195 | 0.3 |
| 210 | 0.0 |
| 225 | 1.1 |
| 240 | 3.4 |
| 255 | 6.4 |
| 270 | 9.2 |
| 285 | 10.8 |
| 300 | 11.1 |
| 315 | 11.9 |
| 330 | 13.5 |
| 345 | 16.2 |